Computed molecules in contact (gas phase, best geometry found, against the relaxed molecules far apart, ±0.004 eV)

| pair | binding energy (eV) |
| --- | --- |
| C#CC#C with C1CCOC1 | 0.210 |
| CC(=S)CCl with CC=O | 0.221 |
| OC/C=C/CO with C=O | 0.297 |
| CSC#[N+][O-] with CCO | 0.292 |
| CSCCCN with FC(F)F | 0.174 |
| N#CCCN=O with C1CCOC1 | 0.251 |